Isomers of C11H12 (calculated, gas phase, 298.15 K, ±0.2 kcal/mol):

| isomer | ΔH relative to the lowest isomer listed (kcal/mol) |
| --- | --- |
| C=C/C(C)=C\c1ccccc1 | 0.2 |
| C=C/C(C)=C/c1ccccc1 | 0.0 |